# Electron affinities of radicals (calculated, gas phase, 298.15 K, ±1.8 kJ/mol)

radical: anion; electron affinity (kJ/mol)
- C=CC([O])CF: C=CC([O-])CF; 237.7
- C=CC([O])F: C=CC([O-])F; 272.7
- C=CC([O])N(C)C: C=CC([O-])N(C)C; 223.6
- C=CC([O])O: C=CC([O-])O; 245.5
- [CH2]C(=O)OC(O)C=C: C=CC(O)OC([CH2-])=O; 210.5
- C=CC([O])P(C)C: C=CC([O-])P(C)C; 206.2
- C=CC([O])c1ccc(C)cc1: C=CC([O-])c1ccc(C)cc1; 229.0
- C=CC([O])c1ccc(Cl)cc1: C=CC([O-])c1ccc(Cl)cc1; 252.0